Tautomeric equilibria, computed (gas phase, 298.15 K, from a machine-learned potential, ±1.7 kJ/mol):

tautomer A: tautomer B; ΔH (A to B) (kJ/mol); ΔG (A to B) (kJ/mol); B at equilibrium (%)
C=C(O)c1nnnn1C: CC(=O)c1nnnn1C; -44; -49; >99
COC(O)=COc1cccc(C(=O)O)c1: COC(=O)COc1cccc(C(=O)O)c1; -102; -102; >99
OC(Cl)=Cc1ccncc1: O=C(Cl)Cc1ccncc1; -61; -62; >99
O=C(Cl)C=C1C=CNC=C1: O=C(Cl)Cc1ccncc1; -32; -33; >99
O=CC1C=CC(=S)C=N1: O=Cc1ccc(S)cn1; -119; -119; >99
OC=C1C=CC(=S)C=N1: O=Cc1ccc(S)cn1; -62; -66; >99
O=CC1=NCC(=S)C=C1: O=Cc1ccc(S)cn1; -107; -107; >99